**Reaction thermochemistry (computed, gas phase, 298.15 K, machine-learned potential, ±3 kJ/mol)**

| reaction | type | ΔH (kJ/mol) | ΔG (kJ/mol) |
| --- | --- | --- | --- |
| O=C(O)C(C(Cl)c1ccc(F)cc1)[N+](=O)[O-] + Cl -> O=C(O)C(Cc1ccc(F)cc1)[N+](=O)[O-] + ClCl | reverse of the chlorination of a saturated carbon | 105.0 | 102.3 |
| O=C(O)C(Cl)(Cc1ccc(F)cc1)[N+](=O)[O-] + Cl -> O=C(O)C(Cc1ccc(F)cc1)[N+](=O)[O-] + ClCl | reverse of the chlorination of a saturated carbon | 97.9 | 92.7 |
| O=C(O)C(Cc1ccc(F)cc1[N+](=O)[O-])[N+](=O)[O-] + O -> O=C(O)C(Cc1ccc(F)cc1)[N+](=O)[O-] + O[N+](=O)[O-] | reverse of the nitration of the aromatic ring with nitric acid | 111.0 | 101.7 |
| O=C(O)C(Cc1ccc(F)c(Cl)c1)[N+](=O)[O-] + Cl -> O=C(O)C(Cc1ccc(F)cc1)[N+](=O)[O-] + ClCl | reverse of the chlorination of the aromatic ring | 110.0 | 106.8 |
| COC(=O)O + OCOC(F)(F)F -> COC(=O)OCOC(F)(F)F + O | reverse of the hydrolysis of the C(=O)-O bond | 1.6 | 7.7 |
| O=C(OCCl)OCOC(F)(F)F + Cl -> COC(=O)OCOC(F)(F)F + ClCl | reverse of the chlorination of a saturated carbon | 115.1 | 110.8 |
| CO + O=C(O)OCOC(F)(F)F -> COC(=O)OCOC(F)(F)F + O | reverse of the hydrolysis of the C(=O)-O bond | -21.4 | -16.3 |
| COC(=O)OC(Cl)OC(F)(F)F + Cl -> COC(=O)OCOC(F)(F)F + ClCl | reverse of the chlorination of a saturated carbon | 107.7 | 105.2 |